Computed conformers (gas phase, atoms numbered as in the SMILES, hydrogens last, ±0.4 kJ/mol)

C#C[C@H]1C[C@@H](c2ccccc2)CO1:

conformer	shape	energy above the lowest (kJ/mol)
1	C4-C5-C6-C7 -131°	0.00
2	C4-C5-C6-C7 -9°	7.49

C#C[C@H]1CO[C@H](C#N)C1:

conformer	shape	energy above the lowest (kJ/mol)
1	differs in other angles	0.00
2	differs in other angles	2.72

16
C#C[C@H]1CO[C@H](C#N)C1 conformer 1, 0.00 kJ/mol
C 2.9149 0.6526 1.1552
C 1.7594 0.5441 0.8319
C 0.3719 0.4094 0.4132
C 0.0911 1.0169 -0.9641
O -1.0384 0.3072 -1.4872
C -1.3275 -0.8113 -0.6668
C -2.5117 -0.5317 0.1756
N -3.4191 -0.3170 0.8594
C -0.0880 -1.0349 0.1945
H 3.9304 0.7519 1.4481
H -0.2787 0.8787 1.1542
H 0.9436 0.8681 -1.6276
H -0.1519 2.0754 -0.9169
H -1.5594 -1.6613 -1.3058
H 0.6589 -1.5795 -0.3812
H -0.2956 -1.5685 1.1175

16
C#C[C@H]1CO[C@H](C#N)C1 conformer 2, 2.72 kJ/mol
C -1.6204 -1.6473 1.8290
C -0.7009 -0.9539 1.4744
C 0.3946 -0.1042 1.0104
C 1.2574 -0.8068 -0.0368
O 0.5255 -0.7031 -1.2553
C -0.3358 0.4262 -1.1921
C -0.0418 1.3546 -2.2951
N 0.1775 2.1061 -3.1458
C -0.1196 1.0788 0.1810
H -2.4218 -2.2644 2.1515
H 0.9900 0.2301 1.8587
H 2.2208 -0.2986 -0.1295
H 1.4159 -1.8617 0.1656
H -1.3640 0.0797 -1.3051
H -1.0300 1.5211 0.5734
H 0.6525 1.8432 0.1157

C#C[C@H]1CO[C@H](C(=O)O)C1:

conformer	shape	energy above the lowest (kJ/mol)
1	O5-C6-C7-O8 -174°; C6-C7-O9-H16 -1°; hydrogen bond O9-H···O5 1.90 Å	0.00
2	O5-C6-C7-O8 -180°; C6-C7-O9-H16 2°; hydrogen bond O9-H···O5 1.91 Å	3.25
3	O5-C6-C7-O8 -27°; C6-C7-O9-H16 177°	5.20
4	O5-C6-C7-O8 -98°; C6-C7-O9-H16 -176°	8.33
5	O5-C6-C7-O8 141°; C6-C7-O9-H16 -178°	9.11

18
C#C[C@H]1CO[C@H](C(=O)O)C1 conformer 1, 0.00 kJ/mol
C 2.3879 -1.8330 1.7990
C 1.5995 -1.0883 1.2739
C 0.6583 -0.1961 0.6136
C 1.1912 0.3877 -0.6933
O 0.0293 0.8126 -1.4157
C -1.1273 0.1399 -0.9033
C -2.0797 1.1593 -0.2788
O -3.0742 0.8331 0.3060
O -1.7180 2.4350 -0.4467
C -0.6267 -0.8709 0.1213
H 3.0780 -2.4857 2.2729
H 0.3983 0.6219 1.2901
H 1.8406 1.2477 -0.5518
H 1.7197 -0.3773 -1.2641
H -1.6592 -0.3331 -1.7281
H -0.8803 2.4109 -0.9373
H -0.3802 -1.8148 -0.3622
H -1.3571 -1.0489 0.9045

18
C#C[C@H]1CO[C@H](C(=O)O)C1 conformer 2, 3.25 kJ/mol
C 1.9645 1.6532 -1.9272
C 1.6235 1.1705 -0.8772
C 1.1737 0.5740 0.3795
C -0.1068 1.2316 0.8914
O -1.1665 0.6186 0.1499
C -0.7262 -0.6409 -0.3690
C -1.6819 -1.7488 0.0409
O -1.5114 -2.8912 -0.2794
O -2.7111 -1.3486 0.7958
C 0.6825 -0.8650 0.1788
H 2.2725 2.0815 -2.8486
H 1.9686 0.6304 1.1219
H -0.1483 2.3024 0.7154
H -0.2313 1.0263 1.9573
H -0.7206 -0.5870 -1.4580
H -2.6187 -0.3866 0.8870
H 0.6380 -1.3757 1.1407
H 1.2995 -1.4447 -0.4992

18
C#C[C@H]1CO[C@H](C(=O)O)C1 conformer 3, 5.20 kJ/mol
C 0.1126 1.7237 3.0788
C 0.0088 1.2766 1.9644
C -0.0942 0.7285 0.6194
C 1.0434 1.1719 -0.3108
O 1.2603 0.0950 -1.2263
C 0.4272 -0.9925 -0.9080
C -0.8160 -0.9898 -1.7798
O -1.3182 -0.0194 -2.2767
O -1.3333 -2.2307 -1.8856
C 0.0294 -0.7987 0.5545
H 0.1988 2.1193 4.0602
H -1.0461 1.0270 0.1794
H 0.7871 2.0682 -0.8710
H 1.9609 1.3420 0.2529
H 0.9711 -1.9198 -1.0781
H -2.1440 -2.1479 -2.4037
H 0.8382 -1.1367 1.2001
H -0.8861 -1.3165 0.8304

18
C#C[C@H]1CO[C@H](C(=O)O)C1 conformer 4, 8.33 kJ/mol
C -3.1642 -0.5591 -1.6459
C -2.1902 -0.4019 -0.9536
C -1.0002 -0.2379 -0.1311
C -0.1804 -1.5179 0.0111
O 1.1230 -1.0921 0.4016
C 1.3158 0.2721 0.0123
C 1.5344 1.0472 1.3013
O 0.6905 1.6757 1.8851
O 2.7944 0.9152 1.7436
C 0.0536 0.7082 -0.7175
H -4.0273 -0.6902 -2.2496
H -1.2810 0.1206 0.8598
H -0.5597 -2.1909 0.7755
H -0.1329 -2.0440 -0.9459
H 2.2125 0.3409 -0.6029
H 2.8395 1.3734 2.5927
H 0.1558 0.5256 -1.7861
H -0.1834 1.7548 -0.5503

C#C[C@H]1CO[C@@H](C(=O)O)C1:

conformer	shape	energy above the lowest (kJ/mol)
1	O5-C6-C7-O8 176°; C6-C7-O9-H16 5°; hydrogen bond O9-H···O5 1.92 Å	0.00
2	O5-C6-C7-O8 -179°; C6-C7-O9-H16 -2°; hydrogen bond O9-H···O5 1.92 Å	1.31
3	O5-C6-C7-O8 21°; C6-C7-O9-H16 -177°	4.66
4	O5-C6-C7-O8 -145°; C6-C7-O9-H16 178°	5.67
5	O5-C6-C7-O8 172°; C6-C7-O9-H16 -178°	11.28

18
C#C[C@H]1CO[C@@H](C(=O)O)C1 conformer 1, 0.00 kJ/mol
C -0.4377 2.6007 0.4832
C -0.4017 1.6841 -0.2982
C -0.3380 0.5275 -1.1900
C 1.0893 -0.0026 -1.3113
O 1.3006 -0.7805 -0.1313
C 0.0412 -1.2535 0.3574
C -0.1511 -0.8164 1.8080
O -1.1664 -1.0396 2.4053
O 0.9031 -0.2140 2.3609
C -1.0345 -0.6963 -0.5763
H -0.4775 3.4055 1.1744
H -0.7508 0.7821 -2.1648
H 1.1812 -0.6414 -2.1928
H 1.8445 0.7770 -1.3417
H 0.0433 -2.3441 0.3620
H 1.5604 -0.1144 1.6540
H -1.2594 -1.4170 -1.3605
H -1.9464 -0.4571 -0.0381

18
C#C[C@H]1CO[C@@H](C(=O)O)C1 conformer 2, 1.31 kJ/mol
C 3.3890 0.9455 -0.0616
C 2.2039 0.9125 0.1523
C 0.7683 0.8651 0.3882
C -0.0656 1.1132 -0.8655
O -1.3640 0.6072 -0.5426
C -1.2523 -0.3718 0.4983
C -1.8681 -1.6912 0.0612
O -1.9058 -2.6468 0.7835
O -2.3471 -1.6993 -1.1869
C 0.2365 -0.5061 0.8148
H 4.4349 0.9772 -0.2406
H 0.4973 1.6076 1.1414
H 0.3574 0.5677 -1.7126
H -0.1668 2.1636 -1.1233
H -1.8136 -0.0199 1.3647
H -2.2141 -0.8023 -1.5335
H 0.6931 -1.2838 0.2030
H 0.4172 -0.7383 1.8593

18
C#C[C@H]1CO[C@@H](C(=O)O)C1 conformer 3, 4.66 kJ/mol
C -3.2400 -0.2858 1.1530
C -2.0432 -0.1443 1.1767
C -0.5954 0.0117 1.1882
C 0.1778 -1.2705 0.8798
O 1.4806 -0.8000 0.5729
C 1.3377 0.3601 -0.2139
C 1.4296 0.0277 -1.6894
O 1.2486 -1.0507 -2.1811
O 1.7003 1.1383 -2.4071
C -0.0578 0.9579 0.0998
H -4.2947 -0.4053 1.1380
H -0.2773 0.3707 2.1677
H 0.2558 -1.9481 1.7245
H -0.2613 -1.7900 0.0244
H 2.1463 1.0435 0.0380
H 1.6954 0.8726 -3.3354
H 0.0043 1.9879 0.4377
H -0.7066 0.9242 -0.7736

18
C#C[C@H]1CO[C@@H](C(=O)O)C1 conformer 4, 5.67 kJ/mol
C -3.4405 -0.2611 -0.1217
C -2.3065 -0.0834 -0.4889
C -0.9287 0.1403 -0.9027
C -0.2985 1.4029 -0.3191
O 1.0921 1.2145 -0.5295
C 1.3949 -0.1610 -0.3710
C 2.1268 -0.4451 0.9226
O 2.9803 -1.2836 1.0423
O 1.6744 0.3027 1.9446
C 0.0547 -0.9270 -0.4017
H -4.4408 -0.4211 0.1955
H -0.8779 0.2014 -1.9907
H -0.5272 1.4843 0.7468
H -0.5940 2.3151 -0.8294
H 2.0596 -0.4591 -1.1788
H 2.1726 0.0249 2.7238
H -0.2374 -1.2416 0.5993
H 0.0961 -1.8034 -1.0413

C#C[C@H]1CO[C@H](C(=O)OC)C1:

conformer	shape	energy above the lowest (kJ/mol)
1	O5-C6-C7-O8 -30°; C6-C7-O9-C10 176°	0.00
2	O5-C6-C7-O8 -90°; C6-C7-O9-C10 -176°	2.47
3	O5-C6-C7-O8 157°; C6-C7-O9-C10 -178°	2.52
4	O5-C6-C7-O8 -34°; C6-C7-O9-C10 176°	3.45
5	O5-C6-C7-O8 -147°; C6-C7-O9-C10 177°	9.65

C#C[C@H]1CO[C@@H](C(C)=O)C1:

conformer	shape	energy above the lowest (kJ/mol)
1	O5-C6-C7-C8 -11°	0.00
2	O5-C6-C7-C8 -14°	2.14
3	O5-C6-C7-C8 -163°	7.40
4	O5-C6-C7-C8 179°	11.11